**Isomers, computed (isolated molecules, 298.15 K)**

C9H16ClF2NO (±0.01 eV):

| isomer | relative enthalpy (eV) |
| --- | --- |
| CCO[C@]1(Cl)C[C@H](C(F)F)CCCN1 | 0.087 |
| CCO[C@]1(Cl)C[C@@H](C(F)F)CCCN1 | 0.000 |

C7H12N2O2 (±0.02 eV):

| isomer | relative enthalpy (eV) |
| --- | --- |
| C=C(C)/C=C/N(C)C[N+](=O)[O-] | 5.333 |
| C#C[C@H]1NC[C@@H](NO)C[C@@H]1O | 5.082 |
| C=C[C@H]1CCC[C@H]([N+](=O)[O-])N1 | 4.551 |
| C=CC(=C)[C@H]1CN[C@H](NO)O1 | 4.542 |
| C#CCOC(=O)NCN(C)C | 3.435 |
| CCc1n[nH]c(CO)c1OC | 2.863 |
| C=C(CN)CO/C=C/C(N)=O | 2.574 |
| CC(=O)O[C@H](CC#N)N(C)C | 1.822 |
| C/N=C(\CNC(C)=O)C(C)=O | 1.649 |
| CC(C)CNC(=O)OCC#N | 1.372 |
| CC(=O)N1CC[C@H](N)CC1=O | 0.843 |
| CC[C@H]1CC(=O)N(C(N)=O)C1 | 0.000 |

C13H25N3O (±0.012 eV):

| isomer | relative enthalpy (eV) |
| --- | --- |
| NC[C@H]1CCCC[C@@H]1NC(=O)[C@H]1CCCCN1 | 0.202 |
| NC[C@H]1CCCC[C@H]1NC(=O)[C@H]1CCCCN1 | 0.118 |
| NC[C@H]1CCCC[C@@H]1NC(=O)[C@@H]1CCCCN1 | 0.101 |
| NC[C@H]1CCCC[C@H]1NC(=O)[C@@H]1CCCCN1 | 0.000 |

C8H11F2NO2 (±0.02 eV):

| isomer | relative enthalpy (eV) |
| --- | --- |
| O=C(CC(F)F)O/N=C/C1CCC1 | 1.432 |
| C=C[C@H](N/C=C/C(F)F)C(=O)OC | 0.420 |
| C=C[C@H](NC(C)=O)O/C=C/C(F)F | 0.215 |
| C=C[C@H](N/C=C\C(=O)OC)C(F)F | 0.000 |

C16H20F3N3O2 (±0.015 eV):

| isomer | relative enthalpy (eV) |
| --- | --- |
| O/N=C/c1cc(N[C@H]2CCCCC[C@@H]3C[C@H]32)c(OC(F)(F)F)cn1 | 0.092 |
| O/N=C/c1cc(N[C@H]2CCCCC[C@H]3C[C@H]32)c(OC(F)(F)F)cn1 | 0.079 |
| O/N=C\c1cc(N[C@H]2CCCCC[C@H]3C[C@H]32)c(OC(F)(F)F)cn1 | 0.071 |
| O/N=C/c1cc(N[C@H]2CCCCC[C@H]3C[C@@H]32)c(OC(F)(F)F)cn1 | 0.000 |

C18H35N3 (±0.013 eV):

| isomer | relative enthalpy (eV) |
| --- | --- |
| C[C@H]1[C@H](CCC[C@@H]2C[C@H](N)CCC[C@H]3CCC[C@H]32)[C@@H]1NN | 0.057 |
| C[C@H]1[C@H](CCC[C@@H]2C[C@@H](N)CCC[C@H]3CCC[C@@H]32)[C@@H]1NN | 0.047 |
| C[C@H]1[C@H](CCC[C@H]2C[C@H](N)CCC[C@@H]3CCC[C@@H]32)[C@H]1NN | 0.022 |
| C[C@H]1[C@H](CCC[C@@H]2C[C@H](N)CCC[C@@H]3CCC[C@H]32)[C@H]1NN | 0.000 |

C9H10 (±0.008 eV):

| isomer | relative enthalpy (eV) |
| --- | --- |
| C#CC/C=C\C=C/C=C | 0.155 |
| C#CC/C=C\C=C\C=C | 0.083 |
| C#CC/C=C/C=C\C=C | 0.058 |
| C#CC/C=C/C=C/C=C | 0.000 |

C11H10F3NO3 (±0.03 eV):

| isomer | relative enthalpy (eV) |
| --- | --- |
| O=CN(CC(=O)O)Cc1ccc(C(F)(F)F)cc1 | 0.683 |
| NC(=O)[C@H](Cc1ccc(C(F)(F)F)cc1)C(=O)O | 0.000 |